Conformers of CO[C@@H]1[C@@H](N)OC[C@H]1[Si](C)(C)C (calculated, gas phase, atoms numbered as in the SMILES, hydrogens last, machine-learned potential, ±0.4 kJ/mol)

| conformer | shape | energy above the lowest (kJ/mol) |
| --- | --- | --- |
| 1 | C1-O2-C3-C4 -78°; C3-C4-N5-H18 64°; C7-C8-Si9-C10 -47° | 0.00 |
| 2 | C1-O2-C3-C4 -165°; C3-C4-N5-H18 67°; C7-C8-Si9-C10 -177° | 1.15 |
| 3 | C1-O2-C3-C4 54°; C3-C4-N5-H18 53°; C7-C8-Si9-C10 -57° | 8.87 |